**Conformers, calculated (isolated molecules, atoms numbered as in the SMILES, hydrogens last, from a machine-learned potential, ±0.004 eV)**

C=NC(=O)Cc1ccc([N+](=O)[O-])cc1

conformer	shape	relative energy (eV)
1	C1-N2-C3-O4 67°; N2-C3-C5-C6 76°; C3-C5-C6-C7 75°; C8-C9-N10-O11 -179°	0.000
2	C1-N2-C3-O4 -63°; N2-C3-C5-C6 -71°; C3-C5-C6-C7 103°; C8-C9-N10-O11 2°	0.001
3	C1-N2-C3-O4 -56°; N2-C3-C5-C6 -68°; C3-C5-C6-C7 -81°; C8-C9-N10-O11 -1°	0.001
4	C1-N2-C3-O4 52°; N2-C3-C5-C6 163°; C3-C5-C6-C7 65°; C8-C9-N10-O11 1°	0.018
5	C1-N2-C3-O4 1°; N2-C3-C5-C6 180°; C3-C5-C6-C7 -89°; C8-C9-N10-O11 179°	0.082

COc1ccc(/N=C\c2conn2)c([C@H](C)[C@H]2CCO2)c1

conformer	shape	relative energy (eV)
1	C1-O2-C3-C4 180°; C5-C6-N7-C8 -88°; N7-C8-C9-C10 1°; C6-C14-C15-C16 -130°; C14-C15-C17-C18 -44°	0.000
2	C1-O2-C3-C4 -179°; C5-C6-N7-C8 90°; N7-C8-C9-C10 3°; C6-C14-C15-C16 -106°; C14-C15-C17-C18 -159°	0.003
3	C1-O2-C3-C4 1°; C5-C6-N7-C8 -89°; N7-C8-C9-C10 0°; C6-C14-C15-C16 -131°; C14-C15-C17-C18 -43°	0.028
4	C1-O2-C3-C4 -1°; C5-C6-N7-C8 76°; N7-C8-C9-C10 4°; C6-C14-C15-C16 -148°; C14-C15-C17-C18 74°	0.084

COc1ccc(/N=C\c2conn2)c([C@H](C)[C@@H]2CCO2)c1

conformer	shape	relative energy (eV)
1	C1-O2-C3-C4 -180°; C5-C6-N7-C8 -89°; N7-C8-C9-C10 0°; C6-C14-C15-C16 -132°; C14-C15-C17-C18 -68°	0.000
2	C1-O2-C3-C4 1°; C5-C6-N7-C8 -89°; N7-C8-C9-C10 0°; C6-C14-C15-C16 -133°; C14-C15-C17-C18 -68°	0.004
3	C1-O2-C3-C4 178°; C5-C6-N7-C8 71°; N7-C8-C9-C10 5°; C6-C14-C15-C16 -144°; C14-C15-C17-C18 55°	0.012
4	C1-O2-C3-C4 -1°; C5-C6-N7-C8 76°; N7-C8-C9-C10 12°; C6-C14-C15-C16 -154°; C14-C15-C17-C18 163°	0.038

NCNN[C@H]1CC[C@H]2CCC[C@H](B(O)O)N(B(O)O)[C@@H]2C1

conformer	shape	relative energy (eV)
1	H22-N1-C2-N3 61°; N1-C2-N3-N4 -71°; C2-N3-N4-C5 150°; N3-N4-C5-C6 61°; C11-C12-B13-O14 179°; N4 on C5 axial; C9 on C8 equatorial; N16 on C20 equatorial	0.000
2	H22-N1-C2-N3 172°; N1-C2-N3-N4 -71°; C2-N3-N4-C5 145°; N3-N4-C5-C6 -54°; C11-C12-B13-O14 28°	0.191
3	H22-N1-C2-N3 -51°; N1-C2-N3-N4 179°; C2-N3-N4-C5 -152°; N3-N4-C5-C6 -56°; C11-C12-B13-O14 169°; hydrogen bond O14-H···O19 2.02 Å	0.203
4	H22-N1-C2-N3 67°; N1-C2-N3-N4 69°; C2-N3-N4-C5 -140°; N3-N4-C5-C6 -73°; C11-C12-B13-O14 177°; N4 on C5 axial; C9 on C8 equatorial; N16 on C20 equatorial	0.255
5	H22-N1-C2-N3 -69°; N1-C2-N3-N4 -72°; C2-N3-N4-C5 141°; N3-N4-C5-C6 74°; C11-C12-B13-O14 20°	0.272

NCNN[C@H]1CC[C@H]2CCC[C@@H](B(O)O)N(B(O)O)[C@H]2C1

conformer	shape	relative energy (eV)
1	H22-N1-C2-N3 -162°; N1-C2-N3-N4 -60°; C2-N3-N4-C5 -149°; N3-N4-C5-C6 -58°; C11-C12-B13-O14 -15°; N4 on C5 equatorial; C9 on C8 axial; N16 on C20 equatorial	0.000
2	H22-N1-C2-N3 -83°; N1-C2-N3-N4 60°; C2-N3-N4-C5 158°; N3-N4-C5-C6 -70°; C11-C12-B13-O14 175°	0.291
3	H22-N1-C2-N3 70°; N1-C2-N3-N4 170°; C2-N3-N4-C5 168°; N3-N4-C5-C6 174°; C11-C12-B13-O14 -17°	0.325

NN[C@H]1CNCS1

conformer	shape	relative energy (eV)
1	H8-N1-N2-C3 39°; N1-N2-C3-C4 -171°	0.000
2	H8-N1-N2-C3 -154°; N1-N2-C3-C4 81°	0.003
3	H8-N1-N2-C3 -32°; N1-N2-C3-C4 -74°	0.006
4	H8-N1-N2-C3 33°; N1-N2-C3-C4 86°	0.011
5	H8-N1-N2-C3 -163°; N1-N2-C3-C4 -179°	0.026